# Electron affinities of radicals (computed, gas phase, 298.15 K, from a machine-learned potential, ±0.5 kcal/mol)

radical	anion	electron affinity (kcal/mol)
C=CC(OC=CC([O])=O)P(C)C	C=CC(OC=CC(=O)[O-])P(C)C	79.0
[CH2]C(=O)C=COC(C=C)N(C)C	C=CC(OC=CC([CH2-])=O)N(C)C	44.3
[CH2]C(=O)C=COC(C=C)OC(F)(F)F	C=CC(OC=CC([CH2-])=O)OC(F)(F)F	49.2